**Fish of single atoms of Be and O, Be5O10, calculated**

Start (Å):
Be 4.14 0.06 -0.00
O 2.86 0.69 0.07
Be 1.58 1.25 0.05
O 0.31 2.01 -0.03
O -0.91 1.13 -0.07
O -1.97 0.36 0.01
Be -3.15 -0.70 -0.07
O -4.23 -1.45 0.01
Be -4.19 0.08 0.04
Be -4.17 1.50 0.10
O -3.03 0.65 0.08
O -0.97 -1.23 0.05
O 0.22 -2.02 0.01
O 1.51 -1.28 0.09
O 2.89 -0.58 0.02

Relaxed: Be5O10
Energy released: 727 kcal/mol, ±2%

Relaxed positions (Å):
Be 4.17 -0.69 0.10
O 3.47 0.69 -0.14
Be 1.90 0.46 -0.23
O 0.56 1.13 -0.39
O 0.68 0.38 0.91
O 0.07 -0.92 0.72
Be -1.41 -0.67 0.50
O -2.60 0.12 0.56
Be -3.46 1.24 0.66
Be -5.27 3.39 0.82
O -4.38 2.32 0.75
O -1.92 -2.41 0.05
O -2.08 -2.49 -1.23
O -1.74 -1.48 -1.89
O 2.90 -0.63 -0.81

Heated to 2200 K, 1.5 ps at each temperature: Be5O6 and 2 O2

* * *

**House of single atoms of Al, Al16**

Start (Å):
Al -3.79 -0.05 -0.09
Al -2.15 -0.07 0.06
Al -0.22 0.03 -0.04
Al 1.57 0.05 -0.11
Al 3.42 -0.04 0.05
Al 4.05 1.34 -0.02
Al 3.86 3.18 0.07
Al 3.95 4.89 -0.02
Al 2.84 6.31 -0.05
Al 1.36 7.65 -0.02
Al 0.10 8.89 0.07
Al -1.18 7.99 0.08
Al -2.34 6.78 -0.06
Al -3.60 5.38 0.04
Al -3.84 3.56 0.04
Al -3.88 1.83 -0.05

Relaxed: Al16
Energy released: 1839 kcal/mol, ±2%

Relaxed positions (Å):
Al (-1.07, 3.71, -1.48); Al (0.18, 1.95, 0.44); Al (0.64, 2.13, -2.37); Al (1.74, 0.34, -0.93); Al (3.42, -0.33, 1.01); Al (4.58, 0.77, -0.99); Al (2.75, 2.31, 0.70); Al (3.19, 2.65, -2.07); Al (1.61, 4.17, -0.60); Al (-0.29, 5.79, 0.06); Al (-2.10, 7.59, 0.46); Al (-2.90, 5.28, -0.58); Al (-3.82, 4.85, 1.89); Al (-4.58, 7.04, 0.76); Al (-1.51, 5.94, 2.43); Al (-1.70, 3.52, 1.20)

* * *

**Star of single atoms of C, H and S, C7H6S7**

Start (Å):
S 0.03 4.89 0.04
C -0.82 2.13 -0.02
S -1.25 0.89 0.18
H -1.75 -0.45 -0.06
C -2.21 -1.85 0.03
S -2.71 -3.20 0.01
H -1.33 -2.77 -0.01
C -0.07 -2.01 0.01
S 0.92 -1.11 -0.05
H 2.13 -0.32 -0.03
C 3.34 0.49 -0.01
S 4.32 1.45 -0.02
H 2.06 1.47 0.03
C 0.62 1.57 -0.03
S -2.13 1.52 0.14
H -3.41 1.51 0.05
C -3.38 0.48 0.01
S 1.42 -2.76 -0.00
H 2.41 -3.67 0.07
C 2.13 -1.81 -0.07

Relaxed: C3H2S2, C2H2S2, 2 CHS and S
Energy released: 9693 kJ/mol, ±2%

Relaxed positions (Å):
S -0.73 4.37 2.13
C -0.06 1.95 0.18
S -1.28 0.83 0.47
H -3.59 -1.36 -0.07
C -2.98 -2.25 -0.21
S -3.30 -3.77 -0.35
H -0.33 -3.29 -0.29
C 0.63 -2.96 0.08
S 1.32 -1.41 -0.23
H 4.05 0.02 -0.37
C 3.81 1.08 -0.34
S 4.65 2.40 -0.33
H 1.72 3.32 -0.20
C 0.87 2.69 -0.02
S -2.95 2.07 0.02
H -5.08 1.61 -0.15
C -4.17 1.04 0.06
S 2.14 -3.70 -0.43
H 2.68 -4.19 0.70
C 2.89 -2.04 -0.40

Heated to 2200 K, 1.5 ps at each temperature: C3H2S3, C2H2S2 and 2 CHS